Computed reaction enthalpies from bond strengths (isolated molecules, 298.15 K, bond dissociation enthalpies in kJ/mol, ±2 kJ/mol)

C=Cc1ccc2ccc(Cl)cc2n1 + S (hydrogen sulfide) -> Sc1ccc2ccc(Cl)cc2n1 + C=C (ethylene)
Broken: C-C in C=Cc1ccc2ccc(Cl)cc2n1 466.9, S-H in S (hydrogen sulfide) 380.5
Formed: C-S in Sc1ccc2ccc(Cl)cc2n1 355.0, C-H in C=C (ethylene) 462.1
ΔH = 847.4 - 817.1 = 30.3 kJ/mol

CC(C)(CN)CBr + ClCl (chlorine) -> NCCl + CC(C)(Cl)CBr
Broken: C-C in CC(C)(CN)CBr 318.0, Cl-Cl in ClCl (chlorine) 242.0
Formed: C-Cl in NCCl 342.8, C-Cl in CC(C)(Cl)CBr 334.6
ΔH = 560.0 - 677.4 = -117.4 kJ/mol

O=C(CF)NCO + O (water) -> OCF + O=CNCO
Broken: C-C in O=C(CF)NCO 376.8, O-H in O (water) 496.4
Formed: C-O in OCF 431.5, C-H in O=CNCO 398.1
ΔH = 873.2 - 829.6 = 43.6 kJ/mol